Reaction enthalpies from bond strengths, calculated (gas phase, 298.15 K, bond dissociation enthalpies in kJ/mol, ±2 kJ/mol)

CC(N)(C#N)CCl + chloromethane, CCl -> ethane, CC + N#CC(N)(Cl)CCl; broken C-C in CC(N)(C#N)CCl 309.7, C-Cl in chloromethane, CCl 349.7; formed C-C in ethane, CC 376.5, C-Cl in N#CC(N)(Cl)CCl 270.9; ΔH 659.4 - 647.4 = 12.0 kJ/mol